## Enthalpies of isomers (computed, gas phase, 298.15 K)

### C13H13BFN4O3P (±0.3 kcal/mol)

isomer: ΔH relative to the lowest isomer listed (kcal/mol)
CP(C)c1c[nH]c(/N=N\c2cc(B(O)O)c3c(F)coc3n2)c1: 8.5
CP(C)c1c[nH]c(/N=N/c2cc(B(O)O)c3c(F)coc3n2)c1: 0.0

### C17H12N2O4 (±1 kcal/mol)

CC(=O)c1cc(O)cc(C(=O)Oc2cccc3nnccc23)c1: 41.1
CC(=O)c1ccc(C#N)c(C(=O)Oc2ccncc2)c1C(C)=O: 37.0
O=C(Cc1c(C(=O)O)ccc2nc(O)ncc12)c1ccccc1: 0.0